Reaction energies, computed (isolated molecules, 298.15 K, ±0.7 kcal/mol):

| reaction | type | ΔH (kcal/mol) |
| --- | --- | --- |
| NC(C=O)C(=O)OCC(=O)O + chlorine (ClCl) -> NC(C=O)C(=O)OC(Cl)C(=O)O + hydrogen chloride (Cl) | chlorination of a saturated carbon | -22.6 |
| NC(C=O)C(=O)OCC(=O)O + methanol (CO) -> COC(O)C(N)C(=O)OCC(=O)O | addition of methanol to the carbonyl group | -14.9 |
| NC(C=O)C(=O)OCC(=O)O + chlorine (ClCl) -> NC(Cl)(C=O)C(=O)OCC(=O)O + hydrogen chloride (Cl) | chlorination of a saturated carbon | -28.7 |
| NC(C=O)C(=O)OCC(=O)O + methanol (CO) -> COC(=O)COC(=O)C(N)C=O + water (O) | esterification with methanol | -5.5 |
| NC(C=O)C(=O)OCC(=O)O + methylamine (CN) -> CN=CC(N)C(=O)OCC(=O)O + water (O) | imine formation with methylamine | -3.2 |
| NC(C=O)C(=O)OCC(=O)O -> COC(=O)C(N)C=O + carbon dioxide (O=C=O) | loss of carbon dioxide | -7.6 |
| NC(C=O)C(=O)OCC(=O)O + water (O) -> NC(C(=O)OCC(=O)O)C(O)O | hydration of the carbonyl group | -10.9 |
| NC(C=O)C(=O)OCC(=O)O + hydroxylamine (NO) -> NC(C=NO)C(=O)OCC(=O)O + water (O) | oxime formation | -11.6 |